# Enthalpies of homolysis, calculated (isolated molecules, 298.15 K, from a machine-learned potential, ±0.019 eV)

## CCOC(=O)NCC=O

bond: radicals formed | enthalpy of homolysis (eV)
C-C: [CH2]NC(=O)OCC + [CH]=O | 3.366
C-H: CCOC(=O)N[CH]C=O + [H] | 3.435
C-N: CCOC([NH])=O + [CH2]C=O | 3.873
C-O: [CH2]C + [O]C(=O)NCC=O | 3.906
C-C: [CH3] + [CH2]OC(=O)NCC=O | 3.910
C-H: CCOC(=O)NC[C]=O + [H] | 3.931
C-H: C[CH]OC(=O)NCC=O + [H] | 4.238
C-O: CC[O] + O=[C]NCC=O | 4.333
C-N: CCO[C]=O + [NH]CC=O | 4.416
C-H: [CH2]COC(=O)NCC=O + [H] | 4.461
N-H: CCOC(=O)[N]CC=O + [H] | 4.787

## CBN(C)C

C-N: CB[N]C + [CH3] | 3.914
C-H: [CH2]N(C)BC + [H] | 4.033
C-H: [CH2]BN(C)C + [H] | 4.165
C-B: [CH3] + [BH]N(C)C | 4.473
B-H: C[B]N(C)C + [H] | 4.570
B-N: [BH]C + C[N]C | 5.617

## CC(C)COC[N+](=O)[O-]

C-N: [CH2]OCC(C)C + O=[N+][O-] | 2.565
C-O: CC(C)C[O] + [CH2][N+](=O)[O-] | 3.774
C-C: C[CH]C + [CH2]OC[N+](=O)[O-] | 3.847
C-O: [CH2]C(C)C + [O]C[N+](=O)[O-] | 3.851
C-C: [CH3] + C[CH]COC[N+](=O)[O-] | 3.890
C-H: CC(C)CO[CH][N+](=O)[O-] + [H] | 4.068
C-H: C[C](C)COC[N+](=O)[O-] + [H] | 4.234
C-H: CC(C)[CH]OC[N+](=O)[O-] + [H] | 4.255
C-H: [CH2]C(C)COC[N+](=O)[O-] + [H] | 4.424

## NCOP(=O)(O)O

C-O: [CH2]N + [O]P(=O)(O)O | 3.988
C-N: [NH2] + [CH2]OP(=O)(O)O | 4.010
C-H: N[CH]OP(=O)(O)O + [H] | 4.221
N-H: [NH]COP(=O)(O)O + [H] | 4.457
O-P: NC[O] + O=[P](O)O | 4.898
O-H: NCOP([O])(=O)O + [H] | 4.900
O-P: NCO[P](=O)O + [OH] | 5.329

## COCC(=S)OC

C-O: COCC([O])=S + [CH3] | 2.742
C-O: C[O] + [CH2]C(=S)OC | 3.138
C-H: CO[CH]C(=S)OC + [H] | 3.477
C-O: [CH3] + COC(=S)C[O] | 3.635
C-C: [CH2]OC + CO[C]=S | 3.637
C-O: COC[C]=S + C[O] | 4.065
C-H: [CH2]OCC(=S)OC + [H] | 4.199
C-H: [CH2]OC(=S)COC + [H] | 4.312

## COCC1CO1

C-O: C[O] + [CH2]C1CO1 | 3.582
C-O: [CH3] + [O]CC1CO1 | 3.654
C-C: [CH2]OC + [CH]1CO1 | 3.998
C-H: CO[CH]C1CO1 + [H] | 4.038
C-H: [CH2]OCC1CO1 + [H] | 4.182
C-H: COC[C]1CO1 + [H] | 4.459
C-H: COCC1[CH]O1 + [H] | 4.491